## Computed reaction enthalpies from bond strengths (isolated molecules, 298.15 K, bond dissociation enthalpies in kcal/mol, machine-learned potential, ±0.5 kcal/mol)

CC(=CCN)CO + chloromethane, CCl -> methane, C + CC(=CC(N)Cl)CO
Broken: H-C in CC(=CCN)CO 79.1, C-Cl in chloromethane, CCl 83.6
Formed: H-C in methane, C 104.7, C-Cl in CC(=CC(N)Cl)CO 67.9
ΔH = 162.7 - 172.6 = -9.9 kcal/mol

CCNS(=O)(=O)CS + hydrogen chloride, Cl -> chloroethane, CCCl + NS(=O)(=O)CS
Broken: C-N in CCNS(=O)(=O)CS 90.5, Cl-H in hydrogen chloride, Cl 103.0
Formed: C-Cl in chloroethane, CCCl 84.7, N-H in NS(=O)(=O)CS 107.2
ΔH = 193.5 - 191.9 = 1.6 kcal/mol

CCCC(=N)CC + chlorine, ClCl -> CCCC(=N)CCl + chloromethane, CCl
Broken: C-C in CCCC(=N)CC 80.6, Cl-Cl in chlorine, ClCl 57.8
Formed: C-Cl in CCCC(=N)CCl 74.7, C-Cl in chloromethane, CCl 83.6
ΔH = 138.4 - 158.3 = -19.9 kcal/mol

O=CCSCF + hydrogen sulfide, S -> O=CCS + FCS
Broken: C-S in O=CCSCF 66.7, S-H in hydrogen sulfide, S 90.9
Formed: C-S in O=CCS 67.1, S-H in FCS 86.9
ΔH = 157.6 - 154.0 = 3.6 kcal/mol